**Heats of reaction (computed, isolated molecules, 298.15 K, machine-learned potential, ±2 kJ/mol)**

{"reaction": "CC#CCN=C=S + methane, C = C#CCN=C=S + ethane, CC", "heat_of_reaction_kj_per_mol": 33, "gibbs_energy_of_reaction_kj_per_mol": 33}
{"reaction": "CC#CCN=C=S + chlorine, ClCl = CC#CC(Cl)N=C=S + hydrogen chloride, Cl", "heat_of_reaction_kj_per_mol": -105, "gibbs_energy_of_reaction_kj_per_mol": -102}
{"reaction": "CC(=O)CCN=C=S + methylamine, CN = CN=C(C)CCN=C=S + water, O", "heat_of_reaction_kj_per_mol": -3, "gibbs_energy_of_reaction_kj_per_mol": 0}
{"reaction": "CC(=O)CCN=C=S + hydrogen cyanide, C#N = CC(O)(C#N)CCN=C=S", "heat_of_reaction_kj_per_mol": -44, "gibbs_energy_of_reaction_kj_per_mol": 7}